## Geometry (calculated, gas phase, Å, at the energy minimum)

### CP(C)[C@@H](O)C(=O)CCC(=O)O, C7H13O4P

Rotational constants (GHz): 1.517, 0.466, 0.424

25
CP(C)[C@@H](O)C(=O)CCC(=O)O C7H13O4P
H 0.950 0.181 2.171
O 1.344 0.323 -4.020
H -1.854 -1.106 3.057
O 0.247 -1.720 1.844
H -2.040 -1.660 0.521
H 2.404 1.917 -2.171
H 0.562 -2.242 1.091
H -1.797 -0.500 -0.815
C 0.886 0.594 -2.785
P -1.281 0.524 1.322
H 2.793 0.220 -1.960
H 0.682 1.731 -0.311
H -3.003 0.253 2.986
C -1.952 -0.028 2.936
H 0.571 0.113 -4.559
O 1.308 -1.342 -0.498
C 0.366 -0.383 1.434
C -2.163 -0.626 0.203
C 1.515 1.035 -0.413
H -1.428 0.477 3.747
H -3.223 -0.371 0.218
C 2.001 0.957 -1.845
H 2.310 1.401 0.241
C 1.084 -0.312 0.108
O -0.284 0.566 -2.503

### CP(C)[C@@H](O)C(=O)Cc1ccc(Cl)cc1, C11H14ClO2P

Rotational constants (GHz): 0.900, 0.255, 0.227

29
CP(C)[C@@H](O)C(=O)Cc1ccc(Cl)cc1 C11H14ClO2P
H -1.681 2.560 1.301
Cl 4.739 -1.466 -1.756
O -2.171 1.794 1.638
H 0.846 -0.772 2.625
H 2.295 -2.893 -1.543
C -0.972 0.451 -1.701
H -2.972 0.466 0.286
C 1.512 0.877 -1.844
O -0.768 2.468 -0.440
P -1.184 -0.768 1.325
H -1.710 -1.684 3.488
C 2.830 0.442 -1.851
C 3.096 -0.918 -1.744
H -3.179 -1.221 2.630
C 0.355 -0.031 1.994
H -1.180 1.054 -2.586
H 1.035 0.217 1.178
C 0.461 -0.033 -1.728
C -1.998 0.797 0.669
H 1.297 1.934 -1.916
H -1.651 -0.400 -1.685
C 2.068 -1.841 -1.628
H -0.053 -2.104 -1.513
H 0.147 0.861 2.583
H 3.646 1.144 -1.942
H -2.188 0.031 3.411
C 0.752 -1.391 -1.619
C -1.212 1.338 -0.499
C -2.162 -0.911 2.867

### CP(C)[C@@H](O)C(=O)Cc1ccc([N+](=O)[O-])cc1, C11H14NO4P

Rotational constants (GHz): 0.824, 0.223, 0.201

31
CP(C)[C@@H](O)C(=O)Cc1ccc([N+](=O)[O-])cc1 C11H14NO4P
C 1.948 0.089 0.819
H 2.533 0.049 -0.098
C -0.944 -3.054 0.861
H -1.431 0.510 -0.145
H 2.620 0.001 1.673
N -1.948 -4.125 0.871
H 1.390 -1.701 -1.150
H 0.971 3.140 -3.188
H -2.118 1.013 -1.689
H -0.428 3.671 -2.229
O 0.761 1.794 1.995
C -1.408 1.287 -0.909
C 0.016 2.834 -2.763
H -1.443 -2.419 2.842
O -2.033 -4.830 -0.124
H 0.309 3.449 1.011
O -2.638 -4.246 1.872
O 0.538 3.531 0.073
C 0.939 -1.036 0.840
H -1.709 2.240 -0.473
H -0.298 -3.532 -1.117
P 0.262 1.395 -1.656
C 1.252 1.429 0.946
H 0.250 -0.591 2.824
C 0.137 -1.239 1.966
C -0.813 -2.249 1.983
C 1.142 2.315 -0.268
H 2.158 2.489 -0.646
C -0.161 -2.883 -0.268
C 0.782 -1.863 -0.271
H -0.636 2.530 -3.582

### CP(C)CC(=O)[C@@H](O)Br, C5H10BrO2P

Rotational constants (GHz): 1.864, 0.468, 0.451

19
CP(C)CC(=O)[C@@H](O)Br C5H10BrO2P
H 0.791 2.207 -2.000
C -1.217 0.727 -0.181
H -0.880 -1.545 1.394
O 0.558 1.314 1.314
O 0.494 -0.883 2.714
H -0.395 -2.193 -0.950
H 1.714 0.838 -2.616
H 1.653 1.152 -0.866
C -0.574 -0.646 1.916
H -2.157 0.192 -0.058
H -1.430 1.783 -0.343
H 0.966 -0.037 2.780
H 0.957 -1.845 -2.015
C -0.352 0.565 1.017
C 1.084 1.179 -1.794
C 0.371 -1.454 -1.184
Br -2.212 -0.137 2.949
H 1.035 -1.332 -0.327
P -0.406 0.115 -1.751

### CP(C)CC(=O)[C@@H](O)C1CC1, C8H15O2P

Rotational constants (GHz): 1.955, 0.501, 0.494

26
CP(C)CC(=O)[C@@H](O)C1CC1 C8H15O2P
H -2.226 -2.727 -1.713
H 0.330 3.453 2.688
H -0.837 1.212 -1.245
C -0.438 -0.027 0.460
P 0.013 2.760 0.413
C -0.019 -2.927 -1.977
C -0.918 1.244 -0.159
H 2.381 2.963 0.768
H 0.542 -1.823 1.321
C -1.281 -2.694 -1.193
H 1.916 1.270 0.986
H -1.296 -3.061 -0.178
C 0.461 -0.943 -0.360
H 1.272 -0.347 -0.792
H -1.960 1.413 0.112
O 1.005 -1.926 0.476
C 1.751 2.163 0.380
O -0.724 -0.351 1.598
H 0.780 -3.439 -1.466
C -0.356 -1.550 -1.489
C -0.288 2.688 2.218
H -1.331 2.923 2.424
H -0.682 -0.841 -2.238
H -0.053 1.715 2.647
H 2.063 1.967 -0.646
H -0.103 -3.116 -3.036

### CP(C)CC(=O)[C@@H](O)CN, C6H14NO2P

Rotational constants (GHz): 1.829, 0.666, 0.583

24
CP(C)CC(=O)[C@@H](O)CN C6H14NO2P
C 1.360 1.006 -1.754
H -1.017 1.125 3.727
C -0.884 0.093 0.113
H -1.897 -0.286 0.251
H -0.929 1.101 -0.302
O 1.631 -1.288 -2.349
O -0.680 -1.816 -1.292
C -1.290 1.096 2.673
H 1.886 -0.584 -0.426
H 0.503 0.641 -3.551
H 1.197 1.665 -0.901
H 0.258 -2.228 1.755
H -2.267 0.622 2.572
C -0.322 -1.512 2.338
H 0.956 -1.981 -2.383
H 2.388 1.156 -2.096
H 0.431 2.208 -3.125
H -0.008 -1.594 3.377
N 0.347 1.267 -2.770
P 0.006 0.191 1.741
C -0.179 -0.794 -0.868
H -1.351 2.122 2.313
C 1.239 -0.437 -1.302
H -1.379 -1.771 2.260